**Conformers (computed, isolated molecules, atoms numbered as in the SMILES, hydrogens last, from a machine-learned potential, ±0.4 kJ/mol)**

**CC(=O)OC/N=C\CO**

conformer: shape | relative energy (kJ/mol)
- 1: C1-C2-O4-C5 -176°; C2-O4-C5-N6 77°; O4-C5-N6-C7 -123°; N6-C7-C8-O9 107°; C7-C8-O9-H18 -66°; hydrogen bond O9-H···O3 2.02 Å | 0.0
- 2: C1-C2-O4-C5 -177°; C2-O4-C5-N6 77°; O4-C5-N6-C7 -144°; N6-C7-C8-O9 -55°; C7-C8-O9-H18 -65° | 11.9
- 3: C1-C2-O4-C5 176°; C2-O4-C5-N6 -78°; O4-C5-N6-C7 140°; N6-C7-C8-O9 60°; C7-C8-O9-H18 179° | 13.0
- 4: C1-C2-O4-C5 -177°; C2-O4-C5-N6 78°; O4-C5-N6-C7 -144°; N6-C7-C8-O9 -57°; C7-C8-O9-H18 178° | 13.0

**CC(=O)OC/N=C/CS**

- 1: C1-C2-O4-C5 179°; C2-O4-C5-N6 -177°; O4-C5-N6-C7 1°; N6-C7-C8-S9 -116°; C7-C8-S9-H18 63° | 0.0
- 2: C1-C2-O4-C5 176°; C2-O4-C5-N6 -79°; O4-C5-N6-C7 121°; N6-C7-C8-S9 -116°; C7-C8-S9-H18 64° | 0.5
- 3: C1-C2-O4-C5 -176°; C2-O4-C5-N6 75°; O4-C5-N6-C7 -130°; N6-C7-C8-S9 -119°; C7-C8-S9-H18 53° | 0.5
- 4: C1-C2-O4-C5 -176°; C2-O4-C5-N6 79°; O4-C5-N6-C7 -122°; N6-C7-C8-S9 118°; C7-C8-S9-H18 73° | 4.6
- 5: C1-C2-O4-C5 176°; C2-O4-C5-N6 -78°; O4-C5-N6-C7 124°; N6-C7-C8-S9 -115°; C7-C8-S9-H18 -139° | 8.2

**CC(=O)OC/N=C\CS(C)(=O)=O**

- 1: C1-C2-O4-C5 177°; C2-O4-C5-N6 -79°; O4-C5-N6-C7 126°; N6-C7-C8-S9 -143°; C7-C8-S9-C10 66° | 0.0
- 2: C1-C2-O4-C5 -177°; C2-O4-C5-N6 77°; O4-C5-N6-C7 -144°; N6-C7-C8-S9 130°; C7-C8-S9-C10 -65° | 1.3
- 3: C1-C2-O4-C5 176°; C2-O4-C5-N6 -80°; O4-C5-N6-C7 123°; N6-C7-C8-S9 104°; C7-C8-S9-C10 -65° | 7.3
- 4: C1-C2-O4-C5 175°; C2-O4-C5-N6 -78°; O4-C5-N6-C7 172°; N6-C7-C8-S9 115°; C7-C8-S9-C10 -64° | 10.6
- 5: C1-C2-O4-C5 180°; C2-O4-C5-N6 -178°; O4-C5-N6-C7 6°; N6-C7-C8-S9 -108°; C7-C8-S9-C10 62° | 12.3

**CC(=O)OC/N=C/C[N+](=O)[O-]**

- 1: C1-C2-O4-C5 -178°; C2-O4-C5-N6 179°; O4-C5-N6-C7 0°; N6-C7-C8-N9 131°; C7-C8-N9-O10 -132° | 0.0
- 2: C1-C2-O4-C5 180°; C2-O4-C5-N6 176°; O4-C5-N6-C7 0°; N6-C7-C8-N9 129°; C7-C8-N9-O10 52° | 0.0
- 3: C1-C2-O4-C5 -177°; C2-O4-C5-N6 77°; O4-C5-N6-C7 -126°; N6-C7-C8-N9 127°; C7-C8-N9-O10 -143° | 1.9
- 4: C1-C2-O4-C5 176°; C2-O4-C5-N6 -78°; O4-C5-N6-C7 125°; N6-C7-C8-N9 137°; C7-C8-N9-O10 56° | 3.5
- 5: C1-C2-O4-C5 175°; C2-O4-C5-N6 -78°; O4-C5-N6-C7 122°; N6-C7-C8-N9 133°; C7-C8-N9-O10 -121° | 3.7

**CC(=O)OC/N=C\Cc1ccccc1**

- 1: C1-C2-O4-C5 174°; C2-O4-C5-N6 -77°; O4-C5-N6-C7 156°; N6-C7-C8-C9 -117°; C7-C8-C9-C10 -123° | 0.0
- 2: C1-C2-O4-C5 176°; C2-O4-C5-N6 -78°; O4-C5-N6-C7 142°; N6-C7-C8-C9 63°; C7-C8-C9-C10 35° | 4.5
- 3: C1-C2-O4-C5 174°; C2-O4-C5-N6 -79°; O4-C5-N6-C7 175°; N6-C7-C8-C9 121°; C7-C8-C9-C10 111° | 6.9

**CC(C)(C)C/C=N/CBr**

- 1: C1-C2-C5-C6 179°; C2-C5-C6-N7 105°; C6-N7-C8-Br9 106° | 0.0
- 2: C1-C2-C5-C6 -65°; C2-C5-C6-N7 103°; C6-N7-C8-Br9 105° | 0.1
- 3: C1-C2-C5-C6 178°; C2-C5-C6-N7 -116°; C6-N7-C8-Br9 109° | 2.0
- 4: C1-C2-C5-C6 -180°; C2-C5-C6-N7 0°; C6-N7-C8-Br9 112° | 5.6
- 5: C1-C2-C5-C6 61°; C2-C5-C6-N7 0°; C6-N7-C8-Br9 180° | 17.9